Conformers of NNc1ncc(C(N)=O)c2ncncc12, calculated (isolated molecules, atoms numbered as in the SMILES, hydrogens last, machine-learned potential, ±0.4 kJ/mol):

| conformer | shape | relative energy (kJ/mol) |
| --- | --- | --- |
| 1 | H16-N1-N2-C3 26°; N1-N2-C3-N4 10°; C5-C6-C7-N8 -180°; C6-C7-N8-H20 -1°; hydrogen bond N8-H···N11 1.98 Å | 0.00 |
| 2 | H16-N1-N2-C3 -150°; N1-N2-C3-N4 -142°; C5-C6-C7-N8 -180°; C6-C7-N8-H20 180°; hydrogen bond N8-H···N11 1.96 Å | 10.80 |